**Conformers, computed (gas phase, atoms numbered as in the SMILES, hydrogens last, from a machine-learned potential, ±0.1 kcal/mol)**

O=C/C=C\[C@@H]1C[C@H]1c1ccccc1

conformer: shape | relative energy (kcal/mol)
1: O1-C2-C3-C4 -179°; C3-C4-C5-C6 -147°; C6-C7-C8-C9 152° | 0.00
2: O1-C2-C3-C4 -9°; C3-C4-C5-C6 -160°; C6-C7-C8-C9 106° | 0.44
3: O1-C2-C3-C4 -7°; C3-C4-C5-C6 -157°; C6-C7-C8-C9 97° | 0.47
4: O1-C2-C3-C4 -2°; C3-C4-C5-C6 -148°; C6-C7-C8-C9 144° | 0.77
5: O1-C2-C3-C4 180°; C3-C4-C5-C6 35°; C6-C7-C8-C9 130° | 3.55

CN(C)CN(C)c1ncccc1C(=O)Nc1cnncn1

1: C1-N2-C4-N5 67°; N2-C4-N5-C6 47°; C4-N5-C7-N8 127°; C11-C12-C13-O14 -27°; C12-C13-N15-C16 179° | 0.00
2: C1-N2-C4-N5 69°; N2-C4-N5-C6 56°; C4-N5-C7-N8 -104°; C11-C12-C13-O14 22°; C12-C13-N15-C16 175° | 0.62
3: C1-N2-C4-N5 169°; N2-C4-N5-C6 126°; C4-N5-C7-N8 158°; C11-C12-C13-O14 128°; C12-C13-N15-C16 -179° | 1.18
4: C1-N2-C4-N5 -167°; N2-C4-N5-C6 54°; C4-N5-C7-N8 16°; C11-C12-C13-O14 35°; C12-C13-N15-C16 -176° | 2.54
5: C1-N2-C4-N5 68°; N2-C4-N5-C6 46°; C4-N5-C7-N8 150°; C11-C12-C13-O14 133°; C12-C13-N15-C16 176° | 3.78

C#C[C@@]1(F)CC[C@@H]2NC[C@@H]([N+](=O)[O-])C[C@H]2C1

1: C9-C10-N11-O12 65°; C2 on C3 equatorial; F4 on C3 axial; N8 on C7 equatorial; C14 on C15 equatorial; C6 on C7 equatorial; N11 on C10 equatorial; C16 on C15 equatorial | 0.00
2: C9-C10-N11-O12 83° | 5.21
3: C9-C10-N11-O12 59° | 6.37
4: C9-C10-N11-O12 111° | 6.42

C#C[C@@]1(F)CC[C@@H]2NC[C@H]([N+](=O)[O-])C[C@@H]2C1

1: C9-C10-N11-O12 -55°; C2 on C3 equatorial; F4 on C3 axial; N8 on C7 equatorial; C14 on C15 axial; C6 on C7 axial; N11 on C10 equatorial; C16 on C15 equatorial | 0.00
2: C9-C10-N11-O12 127° | 3.05
3: C9-C10-N11-O12 114° | 4.21
4: C9-C10-N11-O12 123° | 6.11
5: C9-C10-N11-O12 132° | 6.52